Conformers (computed, gas phase, atoms numbered as in the SMILES, hydrogens last, ±0.004 eV)

**CO[C@H]1[C@H]([C@H](C)CBr)[C@H]2[C@H](C=O)Cc3onnc3[C@H]2N1C**

conformer	shape	ΔE (eV)
1	C1-O2-C3-C4 -71°; C3-C4-C5-C6 179°; C4-C5-C7-Br8 -170°; C9-C10-C11-O12 -114°	0.000
2	C1-O2-C3-C4 137°; C3-C4-C5-C6 -179°; C4-C5-C7-Br8 57°; C9-C10-C11-O12 8°	0.020
3	C1-O2-C3-C4 -66°; C3-C4-C5-C6 -68°; C4-C5-C7-Br8 -62°; C9-C10-C11-O12 133°	0.034
4	C1-O2-C3-C4 149°; C3-C4-C5-C6 -170°; C4-C5-C7-Br8 -167°; C9-C10-C11-O12 -130°	0.054
5	C1-O2-C3-C4 -178°; C3-C4-C5-C6 -61°; C4-C5-C7-Br8 84°; C9-C10-C11-O12 -4°	0.068

**CO[C@H]1[C@H]([C@@H](C)CBr)[C@H]2[C@H](c3nnoc3C[C@H]2C=O)N1C**

conformer	shape	ΔE (eV)
1	C1-O2-C3-C4 146°; C3-C4-C5-C6 56°; C4-C5-C7-Br8 -60°; C16-C17-C18-O19 -147°	0.000
2	C1-O2-C3-C4 146°; C3-C4-C5-C6 54°; C4-C5-C7-Br8 170°; C16-C17-C18-O19 -4°	0.052
3	C1-O2-C3-C4 147°; C3-C4-C5-C6 43°; C4-C5-C7-Br8 72°; C16-C17-C18-O19 -149°	0.060
4	C1-O2-C3-C4 -62°; C3-C4-C5-C6 56°; C4-C5-C7-Br8 169°; C16-C17-C18-O19 -3°	0.149
5	C1-O2-C3-C4 87°; C3-C4-C5-C6 31°; C4-C5-C7-Br8 -63°; C16-C17-C18-O19 -1°	0.164